Relaxed molecules, calculated positions (bohr). Atoms in no particular order

O1: at (2.899, 7.522, 0.794)
C2: at (-0.442, -3.864, 0.674)
H3: at (-2.356, -7.305, -0.262)
H4: at (1.184, 2.557, 3.245)
H5: at (-3.250, 0.575, 1.007)
H6: at (-4.044, 1.988, -1.908)
C7: at (2.013, 1.077, -0.323)
C8: at (-0.308, 0.222, -1.796)
H9: at (-2.200, -3.238, -2.900)
H10: at (-2.448, 5.049, 1.810)
O11: at (4.094, 0.162, -0.488)
C12: at (-0.661, -6.697, 0.735)
H13: at (5.215, 4.663, 1.761)
H14: at (-0.707, -7.355, 2.676)
C15: at (-0.490, -2.636, -1.912)
O16: at (-0.204, -2.621, 2.585)
C17: at (-2.508, 1.651, -0.582)
H18: at (-1.075, 5.458, -1.180)
H19: at (1.100, -3.409, -2.980)
C20: at (1.281, 3.332, 1.327)
C21: at (-1.317, 4.120, 0.369)
H22: at (0.952, -7.527, -0.242)
C23: at (3.299, 5.333, 1.305)
H24: at (-0.022, 0.943, -3.717)

Bonds of each atom but hydrogen, with their lengths:
O1: C23 2.283
C2: C12 2.842, C15 2.863, O16 2.292
C7: C8 2.879, O11 2.279, C20 2.888
C8: C7 2.879, C15 2.866, C17 2.891, H24 2.072
O11: C7 2.279
C12: C2 2.842, H3 2.058, H14 2.050, H22 2.060
C15: C2 2.863, C8 2.866, H9 2.065, H19 2.065
O16: C2 2.292
C17: H5 2.057, H6 2.057, C8 2.891, C21 2.902
C20: H4 2.071, C7 2.888, C21 2.879, C23 2.842
C21: H10 2.054, C17 2.902, H18 2.061, C20 2.879
C23: O1 2.283, H13 2.080, C20 2.842

Double bonds: O1=C23, C2=O16, C7=O11

SMILES: CC(=O)C[C@H]1CC[C@H](C=O)C1=O

Atoms in the order of the SMILES: C12, C2, O16, C15, C8, C17, C21, C20, C23, O1, C7, O11

---

H1: at (-1.326, 2.525, 1.838)
C2: at (0.517, -1.536, -2.751)
H3: at (-0.139, 6.378, -0.202)
C4: at (-2.132, 3.425, -2.001)
C5: at (-1.234, 5.778, -1.822)
C6: at (3.593, -3.506, 1.481)
H7: at (1.643, -2.200, 5.847)
H8: at (-2.906, -3.249, 2.030)
H9: at (-3.271, 0.301, 0.285)
H10: at (-3.997, 4.131, -5.530)
H11: at (4.481, 0.604, -0.995)
H12: at (-1.064, -5.137, -0.023)
H13: at (3.754, -4.328, -0.404)
H14: at (-1.595, 7.162, -3.283)
C15: at (-3.746, 2.599, -4.181)
H16: at (-2.934, 0.983, -5.163)
H17: at (2.603, 2.959, -1.629)
H18: at (3.734, -5.039, 2.847)
H19: at (-5.605, 2.021, -3.497)
C20: at (0.742, -0.137, -0.326)
N21: at (0.436, -2.623, -4.647)
H22: at (-0.789, -0.134, 4.926)
H23: at (5.187, -2.244, 1.804)
C24: at (1.068, -2.135, 1.833)
H25: at (2.408, 0.734, 4.438)
N26: at (2.933, 1.539, -0.386)
C27: at (-1.627, 1.523, 0.068)
H28: at (-0.764, -5.455, 3.279)
C29: at (1.077, -0.835, 4.411)
C30: at (-1.052, -4.098, 1.756)

Bonds of each atom but hydrogen, with their lengths:
C2: C20 2.809, N21 2.187
C4: C5 2.525, C15 2.835, C27 2.855
C5: H3 2.045, C4 2.525, H14 2.045
C6: H13 2.063, H18 2.058, H23 2.059, C24 2.895
C15: C4 2.835, H10 2.057, H16 2.058, H19 2.063
C20: C2 2.809, C24 2.960, N26 2.759, C27 2.919
N21: C2 2.187
C24: C6 2.895, C20 2.960, C29 2.887, C30 2.890
N26: H11 1.908, H17 1.916, C20 2.759
C27: H1 2.056, C4 2.855, H9 2.060, C20 2.919
C29: H7 2.061, H22 2.059, C24 2.887, H25 2.058
C30: H8 2.057, H12 2.060, C24 2.890, H28 2.060

Double bond: C4=C5
Triple bond: C2#N21

SMILES: C=C(C)C[C@](N)(C#N)C(C)(C)C

Atoms in the order of the SMILES: C5, C4, C15, C27, C20, N26, C2, N21, C24, C6, C29, C30